Computed geometry of C[P@](C/C=N\O)c1nsc(CO)n1, C6H10N3O2PS (gas phase, Å, at the energy minimum)

Rotational constants (GHz): 1.202, 0.337, 0.302

23
C6H10N3O2PS
H 1.007 2.584 -1.159
H -1.385 2.098 -0.834
C 0.700 2.428 -0.125
C 0.564 -0.290 -0.787
O 0.361 -4.353 -0.446
P 1.446 0.809 0.379
C -0.783 2.488 -0.024
N 0.114 0.132 -1.948
H 0.750 -0.646 2.158
N 0.461 -1.630 -0.491
C -0.385 -3.722 -1.453
H 0.908 1.029 2.712
C 0.535 0.392 1.913
H -0.541 0.532 1.818
S -0.481 -1.176 -2.770
H -0.134 -4.175 -2.411
H -1.459 -3.862 -1.290
N -1.465 2.936 0.959
H 0.621 -3.668 0.180
C -0.105 -2.248 -1.494
H -1.264 3.739 2.626
O -0.628 3.410 1.988
H 1.161 3.191 0.499